Computed reaction energies (gas phase, 298.15 K, ±3 kJ/mol):

| reaction | type | ΔH (kJ/mol) |
| --- | --- | --- |
| CCCCCCOS(C)(=O)=O + chlorine (ClCl) ⇌ CCCCCC(Cl)OS(C)(=O)=O + hydrogen chloride (Cl) | chlorination of a saturated carbon | -131 |
| CCCCCCOS(C)(=O)=O + ammonia (N) ⇌ CCCCCCN + CS(=O)(=O)O | exchange of methylsulfonyloxy for amino | 11 |
| CCCCCCOS(C)(=O)=O + methane (C) ⇌ butane (CCCC) + CCCOS(C)(=O)=O | exchange of groups with methane | 11 |
| CCCCCCOS(C)(=O)=O + water (O) ⇌ CCCCCCO + CS(=O)(=O)O | hydrolysis of the sulfonate or sulfate | 22 |
| CN1CCC2NCCCC21 + chlorine (ClCl) ⇌ CN1CCC2NCC(Cl)CC21 + hydrogen chloride (Cl) | chlorination of a saturated carbon | -129 |
| CN1CCC2NCCCC21 + chlorine (ClCl) ⇌ CN1CCC2NCCCC21Cl + hydrogen chloride (Cl) | chlorination of a saturated carbon | -164 |
| N#Cc1ccc(C2NC2Br)cc1 + ammonia (N) ⇌ N#Cc1ccc(C2NC2N)cc1 + hydrogen bromide (Br) | exchange of bromine for amino | -2 |
| N#Cc1ccc(C2NC2Br)cc1 + water (O) ⇌ NC(=O)c1ccc(C2NC2Br)cc1 | addition of water to the C≡N bond | -73 |
| N#Cc1ccc(C2NC2Br)cc1 + methane (C) ⇌ hydrogen cyanide (C#N) + Cc1ccc(C2NC2Br)cc1 | exchange of groups with methane | 37 |
| N#Cc1ccc(C2NC2Br)cc1 + chlorine (ClCl) ⇌ N#Cc1ccc(C2(Cl)NC2Br)cc1 + hydrogen chloride (Cl) | chlorination of a saturated carbon | -116 |
| O=C1NC(=O)C(c2ccc(Cl)cc2)C1F + chlorine (ClCl) ⇌ O=C1NC(=O)C(c2ccc(Cl)cc2Cl)C1F + hydrogen chloride (Cl) | chlorination of the aromatic ring | -123 |
| O=C1NC(=O)C(c2ccc(Cl)cc2)C1F + chlorine (ClCl) ⇌ O=C1NC(=O)C(c2ccc(Cl)c(Cl)c2)C1F + hydrogen chloride (Cl) | chlorination of the aromatic ring | -112 |
| O=C1NC(=O)C(c2ccc(Cl)cc2)C1F + chlorine (ClCl) ⇌ O=C1NC(=O)C(Cl)(c2ccc(Cl)cc2)C1F + hydrogen chloride (Cl) | chlorination of a saturated carbon | -100 |
| O=C1NC(=O)C(c2ccc(Cl)cc2)C1F + nitric acid (O[N+](=O)[O-]) ⇌ O=C1NC(=O)C(c2ccc(Cl)cc2[N+](=O)[O-])C1F + water (O) | nitration of the aromatic ring with nitric acid | -118 |